## Conformers of COc1ccc(C[C@H](O)c2cccs2)cc1, computed (gas phase, atoms numbered as in the SMILES, hydrogens last, ±0.4 kJ/mol)

conformer: shape | energy above the lowest (kJ/mol)
1: C1-O2-C3-C4 179°; C5-C6-C7-C8 84°; C6-C7-C8-O9 -176°; C7-C8-O9-H25 -173°; C7-C8-C10-C11 -105° | 0.00
2: C1-O2-C3-C4 180°; C5-C6-C7-C8 -91°; C6-C7-C8-O9 -176°; C7-C8-O9-H25 -173°; C7-C8-C10-C11 -103° | 0.28
3: C1-O2-C3-C4 180°; C5-C6-C7-C8 84°; C6-C7-C8-O9 58°; C7-C8-O9-H25 -50°; C7-C8-C10-C11 115° | 1.45
4: C1-O2-C3-C4 180°; C5-C6-C7-C8 81°; C6-C7-C8-O9 -178°; C7-C8-O9-H25 -173°; C7-C8-C10-C11 76° | 2.84
5: C1-O2-C3-C4 -179°; C5-C6-C7-C8 -89°; C6-C7-C8-O9 -176°; C7-C8-O9-H25 -170°; C7-C8-C10-C11 74° | 3.20